# Acidities (calculated, gas phase, 298.15 K, ±0.6 kcal/mol)

## O=C(O)CC(O)CCCl

{"ion_formed": "O=C([O-])CC(O)CCCl", "atom": "O", "deprotonation_enthalpy_kcal_per_mol": 330.4}
{"ion_formed": "O=C(O)[CH-]C(O)CCCl", "atom": "C", "deprotonation_enthalpy_kcal_per_mol": 354.0}

## CC(=O)C=NN

{"ion_formed": "[CH2-]C(=O)C=NN", "atom": "C", "deprotonation_enthalpy_kcal_per_mol": 357.9}

## NC(=O)CC(CC[N+](=O)[O-])C(=O)O

{"ion_formed": "NC(=O)CC(CC[N+](=O)[O-])C(=O)[O-]", "atom": "O", "deprotonation_enthalpy_kcal_per_mol": 324.7}
{"ion_formed": "NC(=O)C[C-](CC[N+](=O)[O-])C(=O)O", "atom": "C", "deprotonation_enthalpy_kcal_per_mol": 342.6}
{"ion_formed": "NC(=O)[CH-]C(CC[N+](=O)[O-])C(=O)O", "atom": "C", "deprotonation_enthalpy_kcal_per_mol": 344.0}

## O=C(O)c1ccc(C2CC2)cc1CO

{"ion_formed": "O=C([O-])c1ccc(C2CC2)cc1CO", "atom": "O", "deprotonation_enthalpy_kcal_per_mol": 331.6}

## NCCOC(=O)CN

{"ion_formed": "N[CH-]C(=O)OCCN", "atom": "C", "deprotonation_enthalpy_kcal_per_mol": 367.2}
{"ion_formed": "[NH-]CC(=O)OCCN", "atom": "N", "deprotonation_enthalpy_kcal_per_mol": 381.4}
{"ion_formed": "[NH-]CCOC(=O)CN", "atom": "N", "deprotonation_enthalpy_kcal_per_mol": 388.9}

## CCC1(Sc2ccnc3ncnnc23)SOCC1NC=NO

{"ion_formed": "CCC1(Sc2ccnc3ncnnc23)SOCC1[N-]C=NO", "atom": "N", "deprotonation_enthalpy_kcal_per_mol": 347.0}
{"ion_formed": "CCC1(Sc2ccnc3ncnnc23)SOCC1NC=N[O-]", "atom": "O", "deprotonation_enthalpy_kcal_per_mol": 349.6}

## CC(C)c1cccnc1N[N+](=O)[O-]

{"ion_formed": "CC(C)c1cccnc1[N-][N+](=O)[O-]", "atom": "N", "deprotonation_enthalpy_kcal_per_mol": 335.0}